Geometry (calculated, gas phase, Å, at the energy minimum)

12
C2H7NOSi
H -0.0543 -1.6426 -1.6971
H -1.3964 0.5328 1.6104
H -0.3327 1.1614 -1.2384
H 0.7213 -2.6627 0.3365
C -0.2153 1.1056 -0.1630
H -1.8579 -0.3620 0.0776
O 0.2548 2.3118 0.3289
H 2.2001 -1.2382 -0.9491
N 0.3085 -0.0964 0.4257
H 0.6815 2.1179 1.1683
Si 0.8133 -1.4604 -0.5083
C -1.1228 0.2328 0.6084
SMILES: O[C@@H]1C[N@@]1[SiH3]